Relaxed molecules: calculated positions (Å); atoms in the order of the SMILES, hydrogens last

C1: at (-1.036, 3.232, -1.288)
C2: at (-0.434, 2.037, -1.162)
C3: at (0.253, 1.697, 0.079)
C4: at (0.877, 0.530, 0.314)
C5: at (1.588, 0.158, 1.538)
C6: at (2.006, -1.167, 1.693)
C7: at (2.684, -1.579, 2.834)
C8: at (2.959, -0.667, 3.846)
C9: at (2.553, 0.658, 3.703)
C10: at (1.877, 1.068, 2.564)
C11: at (-0.453, 1.042, -2.291)
C12: at (-1.271, -0.202, -2.017)
C13: at (-0.839, -1.442, -2.483)
C14: at (-1.595, -2.589, -2.268)
C15: at (-2.800, -2.509, -1.578)
C16: at (-3.239, -1.276, -1.109)
C17: at (-2.481, -0.131, -1.327)
H18: at (-1.542, 3.510, -2.201)
H19: at (-1.024, 3.951, -0.481)
H20: at (0.238, 2.464, 0.847)
H21: at (0.847, -0.240, -0.448)
H22: at (1.791, -1.879, 0.906)
H23: at (2.996, -2.608, 2.931)
H24: at (3.489, -0.980, 4.733)
H25: at (2.771, 1.375, 4.482)
H26: at (1.584, 2.104, 2.466)
H27: at (0.570, 0.742, -2.529)
H28: at (-0.848, 1.539, -3.179)
H29: at (0.101, -1.510, -3.016)
H30: at (-1.242, -3.543, -2.635)
H31: at (-3.389, -3.398, -1.407)
H32: at (-4.173, -1.204, -0.568)
H33: at (-2.822, 0.824, -0.950)

Bonds of each atom but hydrogen, with their lengths:
C1: C2 1.344, H18 1.080, H19 1.081
C2: C1 1.344, C3 1.459, C11 1.505
C3: C2 1.459, C4 1.344, H20 1.086
C4: C3 1.344, C5 1.464, H21 1.084
C5: C4 1.464, C6 1.398, C10 1.402
C6: C5 1.398, C7 1.390, H22 1.083
C7: C6 1.390, C8 1.390, H23 1.080
C8: C7 1.390, C9 1.393, H24 1.080
C9: C8 1.393, C10 1.387, H25 1.081
C10: C5 1.402, C9 1.387, H26 1.081
C11: C2 1.505, C12 1.514, H27 1.092, H28 1.092
C12: C11 1.514, C13 1.393, C17 1.395
C13: C12 1.393, C14 1.390, H29 1.083
C14: C13 1.390, C15 1.391, H30 1.081
C15: C14 1.391, C16 1.390, H31 1.080
C16: C15 1.390, C17 1.390, H32 1.082
C17: C12 1.395, C16 1.390, H33 1.082

Double bonds: C1=C2, C3=C4
Aromatic bonds: C5:C6, C5:C10, C6:C7, C7:C8, C8:C9, C9:C10, C12:C13, C12:C17, C13:C14, C14:C15, C15:C16, C16:C17

SMILES: C=C(/C=C/c1ccccc1)Cc1ccccc1

---

C1: at (-0.604, 0.115, -1.953)
C2: at (0.283, -0.302, -1.044)
C3: at (1.758, -0.308, -1.314)
C4: at (-0.193, -0.841, 0.284)
C5: at (-0.393, 0.229, 1.368)
N6: at (-1.281, 1.240, 0.940)
Cl7: at (1.262, 0.888, 1.875)
C8: at (-0.918, -0.403, 2.588)
N9: at (-1.343, -0.926, 3.527)
H10: at (-0.280, 0.493, -2.913)
H11: at (-1.668, 0.072, -1.763)
H12: at (2.299, 0.286, -0.578)
H13: at (1.971, 0.080, -2.307)
H14: at (2.145, -1.326, -1.250)
H15: at (-1.166, -1.317, 0.162)
H16: at (0.503, -1.582, 0.673)
H17: at (-0.967, 1.643, 0.067)
H18: at (-1.407, 1.959, 1.636)

Bonds of each atom but hydrogen, with their lengths:
C1: C2 1.337, H10 1.081, H11 1.082
C2: C1 1.337, C3 1.500, C4 1.510
C3: C2 1.500, H12 1.090, H13 1.087, H14 1.091
C4: C2 1.510, C5 1.536, H15 1.090, H16 1.088
C5: C4 1.536, N6 1.412, Cl7 1.852, C8 1.471
N6: C5 1.412, H17 1.012, H18 1.009
Cl7: C5 1.852
C8: C5 1.471, N9 1.156
N9: C8 1.156

Double bond: C1=C2
Triple bond: C8#N9

SMILES: C=C(C)C[C@](N)(Cl)C#N

---

C1: at (1.301, -1.890, 0.105)
N2: at (1.037, -0.868, 1.092)
C3: at (1.865, 0.227, 1.133)
C4: at (2.992, 0.417, 0.423)
C5: at (3.826, 1.620, 0.643)
F6: at (3.753, 2.484, -0.459)
C7: at (-0.338, -0.709, 1.509)
C8: at (-1.296, -0.308, 0.406)
C9: at (-0.905, 0.577, -0.600)
C10: at (-1.797, 0.951, -1.594)
C11: at (-3.095, 0.438, -1.591)
C12: at (-4.018, 0.817, -2.621)
N13: at (-4.765, 1.119, -3.454)
C14: at (-3.495, -0.450, -0.591)
C15: at (-2.592, -0.819, 0.395)
H16: at (2.324, -2.246, 0.217)
H17: at (1.171, -1.526, -0.920)
H18: at (0.622, -2.723, 0.269)
H19: at (1.562, 0.977, 1.855)
H20: at (3.314, -0.291, -0.328)
H21: at (3.485, 2.182, 1.514)
H22: at (4.881, 1.378, 0.764)
H23: at (-0.684, -1.647, 1.949)
H24: at (-0.360, 0.041, 2.302)
H25: at (0.102, 0.973, -0.610)
H26: at (-1.495, 1.636, -2.373)
H27: at (-4.499, -0.847, -0.597)
H28: at (-2.899, -1.515, 1.165)

Bonds of each atom but hydrogen, with their lengths:
C1: N2 1.445, H16 1.089, H17 1.095, H18 1.087
N2: C1 1.445, C3 1.373, C7 1.446
C3: N2 1.373, C4 1.345, H19 1.084
C4: C3 1.345, C5 1.480, H20 1.081
C5: C4 1.480, F6 1.402, H21 1.091, H22 1.089
F6: C5 1.402
C7: N2 1.446, C8 1.515, H23 1.092, H24 1.092
C8: C7 1.515, C9 1.396, C15 1.393
C9: C8 1.396, C10 1.387, H25 1.082
C10: C9 1.387, C11 1.396, H26 1.080
C11: C10 1.396, C12 1.434, C14 1.396
C12: C11 1.434, N13 1.159
N13: C12 1.159
C14: C11 1.396, C15 1.387, H27 1.080
C15: C8 1.393, C14 1.387, H28 1.082

Double bond: C3=C4
Triple bond: C12#N13
Aromatic bonds: C8:C9, C8:C15, C9:C10, C10:C11, C11:C14, C14:C15

SMILES: CN(/C=C/CF)Cc1ccc(C#N)cc1